Computed forces (±0.009 eV/Å), one bond to hydrogen stretched or pressed. Atoms in the order of the SMILES, hydrogens last

| molecule | bond | relaxed length (Å) | length (Å) | force on H, away from its neighbour (eV/Å) | energy above the relaxed shape (eV) |
| --- | --- | --- | --- | --- | --- |
| C=C[C@H](OC)S/C=C\CC(=O)O | C9–H23 | 1.094 | 1.422 | -4.269 | 0.957 |
| CC(=O)CC#C[C@H]1CO1 | C1–H11 | 1.090 | 1.002 | 3.738 | 0.150 |
| C=C(CO)CO/C=C\C#CC | C3–H14 | 1.088 | 1.414 | -4.460 | 0.986 |
| C=CC/C=C/O[C@H](Cl)C=C | C9–H19 | 1.082 | 0.951 | 6.716 | 0.385 |